Geometry, computed (gas phase, Å, at the energy minimum)

43
C14H21N5S3
H 1.6706 -0.9178 0.7070
C 2.3840 1.1131 0.8202
H -2.7332 -3.5713 1.6609
C 2.2946 0.8066 -1.7235
H -3.5631 -1.3803 2.0200
C 3.7387 0.3794 -1.5277
C -0.2401 1.5196 1.1024
H -3.8341 0.9925 1.4669
H -1.7370 -0.4553 -0.2052
H 1.6967 -0.0847 -1.9298
N -0.2442 -2.3250 -0.1293
H 1.4720 -2.9302 -1.2048
C -2.7123 -1.4721 1.3542
C 0.5742 -3.2086 -0.6809
N 0.1766 -4.4836 -0.4823
H -0.3862 -0.4677 1.8731
H 4.1455 -0.0533 -2.4401
C 2.6019 -0.3876 0.9035
H -4.1192 0.1889 -0.0717
H 2.2075 1.4516 -2.5977
H -2.0070 0.8609 -1.9095
C 1.7286 1.5344 -0.4945
C -2.1800 -0.1997 0.7547
H 4.3656 1.2273 -1.2514
C -2.2695 -2.7191 1.1908
C -3.3716 0.7256 0.5140
H 3.3379 1.6222 0.9610
N -1.1622 -3.1198 0.4147
H 0.0238 0.2660 -0.6296
C 0.2175 1.3077 -0.3664
H -0.8023 2.4465 1.1728
H -0.2909 3.1076 -1.1634
S 1.2712 1.7506 2.1041
C -1.8471 1.8983 -1.6196
N -0.9233 -4.4133 0.2173
H 2.9535 -0.6701 1.8932
H 1.8960 2.6106 -0.6004
H -2.1458 2.5263 -2.4559
N -0.4503 2.1280 -1.3651
C -1.0709 0.3552 1.6634
S -3.0512 2.3182 -0.2937
H -1.5023 0.6521 2.6233
S 3.8873 -0.9298 -0.2750
SMILES: C(=C/n1ncnn1)/[C@H]1CSCN[C@H]2[C@@H]3CCSC[C@@H]3S[C@@H]2C1

43
C14H21N5S3
H 2.8610 -0.6819 -0.8735
C -3.6467 -0.9591 -0.2848
C 3.7835 1.3431 0.6893
S -5.2598 1.2892 -0.1892
C 2.2322 -0.5727 0.0118
H -4.5147 -0.0618 -2.0469
C 0.9152 0.0418 -0.4995
H -3.5143 -1.9672 -0.6756
H -0.2612 -3.7387 1.3224
H -0.5504 -2.2053 -0.3638
H -1.0307 -2.6505 2.4833
H 1.1861 0.9523 -1.0315
H -1.7862 -0.4757 1.6358
S -0.9315 1.9974 0.2925
H -3.5670 1.2242 1.5523
C -2.3287 -0.1927 -0.4181
N 4.2499 1.7170 -0.5906
H 0.4859 -0.6226 -1.2568
H -1.8870 -0.4159 -1.3959
H 6.1366 3.2096 -2.5353
N 5.2873 2.5385 -0.7222
C -0.3913 -2.6951 1.6020
C -1.3174 -0.6048 0.6550
C -0.1307 0.3833 0.5729
H -3.9063 -1.0652 0.7716
C 2.1307 -1.9690 0.6384
C -3.6682 1.7093 0.5813
H 2.6849 0.2518 2.0132
H -2.6945 1.7525 -1.3142
N 4.4568 1.8890 -2.6832
H 0.3487 0.4575 1.5449
N -1.0167 -2.0141 0.5119
H 4.2333 1.9539 1.4547
C 2.9187 0.3655 0.9609
C 5.3901 2.6198 -2.0377
N 3.7354 1.3225 -1.7505
H -3.6916 2.7847 0.7459
H 3.1366 -2.3383 0.8363
H 1.6708 -2.6655 -0.0656
C -4.7873 -0.2651 -1.0106
C -2.5135 1.3263 -0.3281
S 1.2338 -2.0829 2.2108
H -5.6816 -0.8850 -1.0134
SMILES: C(=C/n1ncnn1)/[C@H]1CSCN[C@@H]2[C@H]3CCSC[C@H]3S[C@@H]2C1

47
C18H26N2O
H -0.5746 3.2367 -0.7689
H -3.5168 -0.1579 1.0310
H -0.4309 4.1960 3.1493
C 0.1337 4.2828 1.0404
H 0.9757 4.8999 0.7336
H 2.6714 -1.5534 1.0304
C 0.0540 2.2188 2.3770
C -0.0265 3.0453 0.1523
C -3.9393 -2.2030 0.5523
H 1.6333 -3.3021 -0.6115
H -0.4705 1.8099 3.2408
H 2.9418 0.3519 -1.3411
C -3.2555 -1.0043 0.4063
H 1.2809 3.9497 2.8903
C 3.5481 -2.3217 -0.7758
H 2.4740 -3.6219 -2.1397
H -4.1514 -4.2211 -0.1550
H 4.2013 -1.9719 -1.5781
H 4.1390 -0.7147 0.5520
H -0.7585 4.9050 0.9744
H -1.1687 -1.8647 -2.1186
O 1.5475 -1.8385 -2.0599
C -2.2394 -0.8656 -0.5438
H 0.9485 2.6363 -0.1223
C 2.2690 -2.8601 -1.3903
N -0.7883 0.6754 -1.8490
H 0.5344 -1.2352 -0.3673
C 0.2954 3.7351 2.4820
C -1.9354 -1.9487 -1.3622
C -1.5258 0.4753 -0.6049
H 4.0679 -3.1250 -0.2508
C -3.6192 -3.2865 -0.2608
C 3.2252 -1.1694 0.1684
H -2.3122 1.2405 -0.6245
C 0.3455 0.1319 -2.0285
H -2.3720 -3.9869 -1.8582
H 0.9996 1.6813 2.2764
H 0.8247 0.3250 -2.9891
H 2.0282 0.6397 0.1482
H -1.0430 0.0625 1.3263
N -0.7058 0.6759 0.5943
C 1.1484 -0.8038 -1.1608
C -2.6207 -3.1533 -1.2164
H -1.7554 2.4028 1.2299
C -0.7207 2.0501 1.0759
H -4.7241 -2.2894 1.2906
C 2.3671 -0.1288 -0.5445
SMILES: C(=N/[C@H](NC1CCCC1)c1ccccc1)/[C@@H]1CCCCO1

36
C12H18N4S2
H -0.4268 -1.9060 -1.5734
N -1.3551 -1.0226 1.6230
C -1.1309 -2.0712 3.5997
C -0.7026 1.2750 2.1530
N -1.4607 -2.1841 2.2926
C 3.0540 1.1665 1.8990
H 3.2669 1.7707 2.7709
H -1.7709 -3.0024 1.8048
H -1.1626 -2.9159 4.2644
C -0.9451 -0.1472 2.5381
C 0.6712 -0.0843 -1.9168
H -1.0111 1.3989 1.1110
H 3.7601 1.2347 1.0829
H -0.2972 -1.6475 -4.0419
C 1.6346 0.9948 1.5398
H 0.7901 2.6586 2.2388
H -1.9663 -1.7318 -3.4856
C 1.0986 -0.0556 -0.4812
S 0.0943 1.2746 -4.2538
N 0.6918 1.6606 2.3832
H 1.2268 -1.0210 0.0164
N 1.2902 1.0273 0.1502
C 0.4800 1.3106 -2.4909
H 1.3876 1.9016 -2.3845
C -1.3605 0.2080 -4.1614
S 2.4372 -0.5044 2.2587
H -1.3153 1.9331 2.7688
H -0.3128 1.8325 -1.9525
C -0.6027 -0.9313 -2.0329
H 1.4624 -0.5895 -2.4836
H -0.4432 -0.3001 4.7100
H -1.6815 0.0542 -5.1906
H -2.1568 0.7412 -3.6376
C -0.7872 -0.7571 3.8005
C -1.0639 -1.1160 -3.4740
H -1.3927 -0.4547 -1.4450
SMILES: C(=N\[C@]1(NCc2cc[nH]n2)CS1)/[C@H]1CCCSC1

32
C12H12N4O3S
O -2.6122 -1.6393 2.5663
C -2.5589 -2.8408 1.8028
N 1.9170 -1.9909 -1.5891
C -1.2195 -0.1961 -1.5584
H -1.5912 0.3736 -2.4057
C 0.7057 1.5030 0.5949
N 0.9049 -0.0574 -2.6811
O -0.4218 -0.5424 1.1886
H -0.5896 3.0071 -0.2105
C 2.6928 2.6690 -0.9869
H -1.9851 -2.8960 -0.3041
C 2.9890 1.5611 -0.1955
H -3.5595 -3.0986 1.4544
S 2.3118 -0.8362 -2.7115
H -0.0972 0.9661 2.5095
H -1.3190 1.3367 1.2939
H -2.1822 -3.6084 2.4742
C 2.0011 0.9810 0.5892
H -0.6032 -2.8594 0.8025
H 1.1676 4.0443 -1.6068
H 3.9904 1.1528 -0.1879
C -1.6283 -0.9833 0.6598
O -2.7197 -0.6472 1.5152
C -1.6189 -2.5158 0.6458
C 0.1616 -0.6793 -1.7792
H 2.2252 0.1136 1.1964
N -2.0072 -0.3246 -0.5714
N 0.7137 -1.7743 -1.1704
C 1.4052 3.1892 -0.9901
H 3.4619 3.1203 -1.5979
C 0.4160 2.6063 -0.2013
C -0.3504 0.8660 1.4542
SMILES: C(=N/[C@]1(OCc2ccccc2)CCOO1)/c1nnsn1